Geometry (computed, isolated molecules, Å, at the energy minimum)

**C[C@H](CC(C)(C)C)C1CC1, C10H20**

Rotational constants (GHz): 2.116, 0.771, 0.671

30
C[C@H](CC(C)(C)C)C1CC1
C -0.33 0.03 2.29
C 0.30 0.35 0.93
C 0.25 -0.85 -0.03
C -0.91 -0.89 -1.04
C -0.78 0.27 -2.04
C -2.27 -0.81 -0.35
C -0.82 -2.20 -1.81
C 1.72 0.83 1.12
C 2.32 1.76 0.11
C 1.98 2.26 1.49
H -0.31 0.91 2.94
H 0.23 -0.76 2.78
H -1.36 -0.30 2.19
H -0.26 1.19 0.49
H 0.23 -1.77 0.56
H 1.18 -0.87 -0.61
H -1.56 0.20 -2.80
H 0.18 0.24 -2.54
H -0.88 1.24 -1.55
H -2.39 -1.62 0.37
H -3.07 -0.89 -1.09
H -2.40 0.14 0.17
H -1.60 -2.27 -2.56
H -0.93 -3.05 -1.13
H 0.15 -2.29 -2.31
H 2.39 0.09 1.55
H 1.68 2.07 -0.71
H 3.36 1.64 -0.15
H 1.12 2.91 1.59
H 2.80 2.48 2.16

**C[C@H](CC(F)(F)F)C(C)(C)C, C8H15F3**

Rotational constants (GHz): 1.842, 0.624, 0.578

26
C[C@H](CC(F)(F)F)C(C)(C)C
C -0.98 0.96 1.38
C -0.04 0.02 0.63
C 1.37 0.63 0.58
C 2.22 0.30 1.77
F 1.69 0.70 2.93
F 3.42 0.89 1.68
F 2.44 -1.02 1.87
C -0.55 -0.38 -0.78
C -0.46 0.79 -1.76
C -2.00 -0.84 -0.69
C 0.28 -1.55 -1.31
H -0.55 1.26 2.33
H -1.18 1.86 0.81
H -1.94 0.48 1.59
H 0.03 -0.92 1.20
H 1.93 0.28 -0.28
H 1.32 1.72 0.50
H 0.57 1.11 -1.93
H -1.03 1.66 -1.41
H -0.87 0.50 -2.72
H -2.12 -1.63 0.06
H -2.32 -1.24 -1.65
H -2.68 -0.02 -0.44
H 0.20 -2.41 -0.65
H -0.08 -1.84 -2.30
H 1.33 -1.30 -1.42

**C[C@H](CC(F)(F)F)C(N)=O, C5H8F3NO**

Rotational constants (GHz): 2.024, 0.901, 0.808

18
C[C@H](CC(F)(F)F)C(N)=O
C 0.54 0.47 1.84
C 0.28 0.26 0.35
C -1.21 0.37 0.07
C -1.52 0.56 -1.39
F -1.01 -0.41 -2.16
F -1.02 1.72 -1.85
F -2.84 0.59 -1.62
C 0.79 -1.13 -0.02
N 1.95 -1.16 -0.73
O 0.22 -2.13 0.36
H -0.01 -0.27 2.42
H 1.60 0.36 2.07
H 0.23 1.47 2.15
H 0.82 1.02 -0.22
H -1.64 1.22 0.59
H -1.71 -0.54 0.40
H 2.27 -0.34 -1.21
H 2.26 -2.06 -1.05

**C[C@H](CC(N)=O)C(N)=O, C5H10N2O2**

Rotational constants (GHz): 2.403, 1.156, 0.970

19
C[C@H](CC(N)=O)C(N)=O
C 0.84 -2.15 0.10
C -0.06 -0.93 0.01
C 0.70 0.25 -0.60
C -0.20 1.41 -1.01
N 0.44 2.58 -1.21
O -1.40 1.29 -1.18
C -0.56 -0.54 1.40
N -1.81 -0.01 1.43
O 0.11 -0.71 2.40
H 0.30 -3.00 0.52
H 1.20 -2.42 -0.89
H 1.69 -1.95 0.75
H -0.92 -1.14 -0.63
H 1.21 -0.08 -1.51
H 1.47 0.60 0.09
H -0.10 3.38 -1.50
H 1.41 2.69 -1.02
H -2.20 0.35 0.57
H -2.11 0.39 2.30